Isomers of C9H12, computed (isolated molecules, 298.15 K, machine-learned potential, ±0.19 kcal/mol)

isomer: enthalpy above the lowest of these (kcal/mol)
- C#C[C@H]1CC[C@H](C=C)C1: 0.0
- C#C[C@H]1CC[C@@H](C=C)C1: 0.0